## Acidities, calculated (isolated molecules, 298.15 K, from a machine-learned potential, ±0.02 eV)

### C#CN1CC(O)CC1=O

ion formed,atom,deprotonation enthalpy (eV)
C#CN1CC(O)[CH-]C1=O,C,15.348
C#CN1CC([O-])CC1=O,O,15.461
[C-]#CN1CC(O)CC1=O,C,16.001

### C#CN1CC(OC(C)=O)CC1=O

ion formed,atom,deprotonation enthalpy (eV)
C#CN1CC(OC(C)=O)[CH-]C1=O,C,15.306
C#CN1CC(OC([CH2-])=O)CC1=O,C,15.612
[C-]#CN1CC(OC(C)=O)CC1=O,C,16.039

### C#CN1CCCC1=O

ion formed,atom,deprotonation enthalpy (eV)
C#CN1CC[CH-]C1=O,C,15.869
[C-]#CN1CCCC1=O,C,16.165

### C=CC1CC(=O)N(C#N)C1

ion formed,atom,deprotonation enthalpy (eV)
C=CC1[CH-]C(=O)N(C#N)C1,C,15.256

### C=CC1CC(=O)N(C(=O)O)C1

ion formed,atom,deprotonation enthalpy (eV)
C=CC1CC(=O)N(C(=O)[O-])C1,O,14.793
C=CC1[CH-]C(=O)N(C(=O)O)C1,C,15.022

### C=CC1CC(=O)N(C(C)=O)C1

ion formed,atom,deprotonation enthalpy (eV)
C=CC1[CH-]C(=O)N(C(C)=O)C1,C,15.472
C=CC1CC(=O)N(C([CH2-])=O)C1,C,15.821

### C=CC1CC(=O)N(C(C)C)C1

ion formed,atom,deprotonation enthalpy (eV)
C=CC1[CH-]C(=O)N(C(C)C)C1,C,16.116

### C=CC1CC(=O)N(C(N)=O)C1

ion formed,atom,deprotonation enthalpy (eV)
C=CC1[CH-]C(=O)N(C(N)=O)C1,C,15.411
C=CC1CC(=O)N(C([NH-])=O)C1,N,15.544